A relaxed molecule, calculated positions (Å). Atoms in the order of the SMILES, hydrogens last

## O=C[C@H](/C=C/F)c1ccc(C(F)(F)F)cc1

24
O=C[C@H](/C=C/F)c1ccc(C(F)(F)F)cc1
O 3.272 0.650 2.063
C 2.510 1.100 1.247
C 1.002 1.182 1.428
C 0.581 0.646 2.764
C -0.477 -0.131 2.940
F -0.827 -0.558 4.162
C 0.330 0.528 0.243
C -0.614 1.214 -0.515
C -1.226 0.606 -1.605
C -0.884 -0.697 -1.944
C -1.568 -1.377 -3.093
F -1.989 -0.504 -4.012
F -0.761 -2.248 -3.707
F -2.645 -2.065 -2.686
C 0.061 -1.394 -1.198
C 0.663 -0.782 -0.109
H 2.874 1.496 0.282
H 0.776 2.255 1.385
H 1.178 0.924 3.622
H -1.140 -0.492 2.169
H -0.877 2.230 -0.251
H -1.957 1.143 -2.191
H 0.328 -2.404 -1.471
H 1.395 -1.324 0.477